Conformers (computed, gas phase, atoms numbered as in the SMILES, hydrogens last, ±0.1 kcal/mol)

CC(=O)NCC(=O)N(C)CC(C)(C)C:

conformer: shape | ΔE (kcal/mol)
1: C1-C2-N4-C5 -180°; C2-N4-C5-C6 179°; N4-C5-C6-O7 0°; C5-C6-N8-C9 -10°; C6-N8-C10-C11 -99° | 0.00
2: C1-C2-N4-C5 177°; C2-N4-C5-C6 -172°; N4-C5-C6-O7 -1°; C5-C6-N8-C9 -9°; C6-N8-C10-C11 -99° | 0.31
3: C1-C2-N4-C5 180°; C2-N4-C5-C6 -175°; N4-C5-C6-O7 -4°; C5-C6-N8-C9 173°; C6-N8-C10-C11 -104° | 0.50
4: C1-C2-N4-C5 176°; C2-N4-C5-C6 -165°; N4-C5-C6-O7 -6°; C5-C6-N8-C9 173°; C6-N8-C10-C11 -103° | 0.52

CC(=O)NCC(=O)N(C)CC(F)(F)F:

1: C1-C2-N4-C5 -180°; C2-N4-C5-C6 180°; N4-C5-C6-O7 4°; C5-C6-N8-C9 4°; C6-N8-C10-C11 -100° | 0.00
2: C1-C2-N4-C5 178°; C2-N4-C5-C6 -174°; N4-C5-C6-O7 4°; C5-C6-N8-C9 4°; C6-N8-C10-C11 -99° | 0.00
3: C1-C2-N4-C5 -177°; C2-N4-C5-C6 179°; N4-C5-C6-O7 1°; C5-C6-N8-C9 -180°; C6-N8-C10-C11 97° | 0.67
4: C1-C2-N4-C5 174°; C2-N4-C5-C6 -80°; N4-C5-C6-O7 -58°; C5-C6-N8-C9 178°; C6-N8-C10-C11 102° | 0.82

CC(=O)NCC(=O)N(C)CC=O:

1: C1-C2-N4-C5 -179°; C2-N4-C5-C6 -179°; N4-C5-C6-O7 -1°; C5-C6-N8-C9 13°; C6-N8-C10-C11 -82° | 0.00
2: C1-C2-N4-C5 -180°; C2-N4-C5-C6 177°; N4-C5-C6-O7 1°; C5-C6-N8-C9 -13°; C6-N8-C10-C11 82° | 0.00
3: C1-C2-N4-C5 -180°; C2-N4-C5-C6 179°; N4-C5-C6-O7 0°; C5-C6-N8-C9 7°; C6-N8-C10-C11 -86° | 1.60
4: C1-C2-N4-C5 -176°; C2-N4-C5-C6 92°; N4-C5-C6-O7 69°; C5-C6-N8-C9 -172°; C6-N8-C10-C11 -79° | 1.85

CC(=O)NCC(=O)N(C)CCF:

1: C1-C2-N4-C5 180°; C2-N4-C5-C6 -180°; N4-C5-C6-O7 0°; C5-C6-N8-C9 9°; C6-N8-C10-C11 -82° | 0.00
2: C1-C2-N4-C5 -176°; C2-N4-C5-C6 170°; N4-C5-C6-O7 1°; C5-C6-N8-C9 -7°; C6-N8-C10-C11 82° | 0.04
3: C1-C2-N4-C5 -177°; C2-N4-C5-C6 175°; N4-C5-C6-O7 0°; C5-C6-N8-C9 -179°; C6-N8-C10-C11 -93° | 1.57
4: C1-C2-N4-C5 -179°; C2-N4-C5-C6 179°; N4-C5-C6-O7 1°; C5-C6-N8-C9 0°; C6-N8-C10-C11 85° | 1.79
5: C1-C2-N4-C5 -180°; C2-N4-C5-C6 -177°; N4-C5-C6-O7 -4°; C5-C6-N8-C9 179°; C6-N8-C10-C11 -93° | 2.48

CC(=O)NCC(=O)N(C)CCl:

1: C1-C2-N4-C5 179°; C2-N4-C5-C6 -175°; N4-C5-C6-O7 0°; C5-C6-N8-C9 172°; C6-N8-C10-Cl11 84° | 0.00
2: C1-C2-N4-C5 179°; C2-N4-C5-C6 178°; N4-C5-C6-O7 -1°; C5-C6-N8-C9 -172°; C6-N8-C10-Cl11 -84° | 0.00
3: C1-C2-N4-C5 178°; C2-N4-C5-C6 -170°; N4-C5-C6-O7 -1°; C5-C6-N8-C9 172°; C6-N8-C10-Cl11 84° | 0.27
4: C1-C2-N4-C5 -179°; C2-N4-C5-C6 -118°; N4-C5-C6-O7 -107°; C5-C6-N8-C9 -175°; C6-N8-C10-Cl11 -92° | 0.60
5: C1-C2-N4-C5 172°; C2-N4-C5-C6 -86°; N4-C5-C6-O7 -66°; C5-C6-N8-C9 169°; C6-N8-C10-Cl11 86° | 0.99

CC(=O)NCC(=O)N(C)CF:

1: C1-C2-N4-C5 -179°; C2-N4-C5-C6 172°; N4-C5-C6-O7 2°; C5-C6-N8-C9 -174°; C6-N8-C10-F11 -84° | 0.00
2: C1-C2-N4-C5 -179°; C2-N4-C5-C6 173°; N4-C5-C6-O7 0°; C5-C6-N8-C9 -174°; C6-N8-C10-F11 -84° | 0.01
3: C1-C2-N4-C5 -176°; C2-N4-C5-C6 169°; N4-C5-C6-O7 1°; C5-C6-N8-C9 -174°; C6-N8-C10-F11 -84° | 0.03
4: C1-C2-N4-C5 -180°; C2-N4-C5-C6 -178°; N4-C5-C6-O7 -5°; C5-C6-N8-C9 2°; C6-N8-C10-F11 -105° | 1.00
5: C1-C2-N4-C5 176°; C2-N4-C5-C6 -117°; N4-C5-C6-O7 -107°; C5-C6-N8-C9 -174°; C6-N8-C10-F11 -89° | 1.03